## Heats of reaction (calculated, gas phase, 298.15 K, ±3 kJ/mol)

| reaction | type | heat of reaction (kJ/mol) |
| --- | --- | --- |
| O=C(O)CCC(O)(O)C1CCC1 + CO (methanol) → COC(=O)CCC(O)(O)C1CCC1 + O (water) | esterification with methanol | -17.0 |
| O=C(O)CCC(O)(O)C1CCC1 → O=C(O)CC=C(O)C1CCC1 + O (water) | loss of water | 64.5 |
| O=C(O)CCC(O)(O)C1CCC1 + CN (methylamine) → CNC(=O)CCC(O)(O)C1CCC1 + O (water) | condensation of the acid with methylamine | -32.4 |
| O=C(O)CCC(O)(O)C1CCC1 + C (methane) → CC(O)(O)C1CCC1 + CCC(=O)O (propionic acid) | exchange of groups with methane | 16.9 |
| NC(=O)C1CC(N)C1 + [H][H] (hydrogen) → CC(N)CCC(N)=O | opening of the four-membered ring with hydrogen | -141.1 |
| NC(=O)C1CC(N)C1 + O (water) → N (ammonia) + NC1CC(C(=O)O)C1 | hydrolysis of the C(=O)-N bond | 4.4 |
| NC(=O)C1CC(N)C1 + [H][H] (hydrogen) → CC(CCN)C(N)=O | opening of the four-membered ring with hydrogen | -137.9 |
| NC(=O)C1CC(N)C1 + ClCl (chlorine) → NC(=O)C1CC(N)C1Cl + Cl (hydrogen chloride) | chlorination of a saturated carbon | -137.4 |
| C=C(C)CC(=NC)OC + [H][H] (hydrogen) → C=C(C)CC(NC)OC | hydrogenation of the C=N bond | -51.9 |
| C=C(C)CC(=NC)OC + Cl (hydrogen chloride) → CN=C(CC(C)CCl)OC | addition of hydrogen chloride to the C=C bond | -55.3 |
| C=C(C)CC(=NC)OC + BrBr (bromine) → CN=C(CC(C)(Br)CBr)OC | addition of bromine to the C=C bond | -116.6 |
| C=C(C)CC(=NC)OC + C (methane) → C=CC (propene) + CCC(=NC)OC | exchange of groups with methane | 26.1 |
| CC(=O)Nc1nc(O)c[nH]1 + ClCl (chlorine) → O=C(CCl)Nc1nc(O)c[nH]1 + Cl (hydrogen chloride) | chlorination of a saturated carbon | -108.2 |
| CC(=O)Nc1nc(O)c[nH]1 + O (water) → CC(=O)O (acetic acid) + Nc1nc(O)c[nH]1 | hydrolysis of the C(=O)-N bond | 26.3 |
| CC(=O)Nc1nc(O)c[nH]1 + ClCl (chlorine) → CC(=O)Nc1nc(O)c(Cl)[nH]1 + Cl (hydrogen chloride) | chlorination of the aromatic ring | -103.2 |
| CC(=O)Nc1nc(O)c[nH]1 + O[N+](=O)[O-] (nitric acid) → CC(=O)Nc1nc(O)c([N+](=O)[O-])[nH]1 + O (water) | nitration of the aromatic ring with nitric acid | -138.4 |
| N#Cc1c(CN)cnc2nc(C=O)cnc12 + C#N (hydrogen cyanide) → N#Cc1c(CN)cnc2nc(C(O)C#N)cnc12 | addition of hydrogen cyanide to the carbonyl group | -51.8 |
| N#Cc1c(CN)cnc2nc(C=O)cnc12 + ClCl (chlorine) → N#Cc1c(C(N)Cl)cnc2nc(C=O)cnc12 + Cl (hydrogen chloride) | chlorination of a saturated carbon | -130.1 |
| N#Cc1c(CN)cnc2nc(C=O)cnc12 + O (water) → N#Cc1c(CN)cnc2nc(C(O)O)cnc12 | hydration of the carbonyl group | -31.7 |
| N#Cc1c(CN)cnc2nc(C=O)cnc12 + CO (methanol) → COC(O)c1cnc2c(C#N)c(CN)cnc2n1 | addition of methanol to the carbonyl group | -53.8 |
| Cc1cccc(C(=O)CC(N)=O)c1 + O (water) → Cc1cccc(C(O)(O)CC(N)=O)c1 | hydration of the carbonyl group | -25.3 |
| Cc1cccc(C(=O)CC(N)=O)c1 + C (methane) → Cc1cccc(C)c1 + NC(=O)CC=O | exchange of groups with methane | 46.4 |
| Cc1cccc(C(=O)CC(N)=O)c1 + CO (methanol) → COC(O)(CC(N)=O)c1cccc(C)c1 | addition of methanol to the carbonyl group | -43.9 |
| Cc1cccc(C(=O)CC(N)=O)c1 + ClCl (chlorine) → Cc1cccc(C(=O)CC(N)=O)c1Cl + Cl (hydrogen chloride) | chlorination of the aromatic ring | -109.4 |
| O=Cc1cccc(NCS)c1 + CO (methanol) → COC(O)c1cccc(NCS)c1 | addition of methanol to the carbonyl group | -28.8 |
| O=Cc1cccc(NCS)c1 + OO (hydrogen peroxide) → O=C(O)c1cccc(NCS)c1 + O (water) | oxidation of the C(=O)-H group with hydrogen peroxide | -363.5 |
| O=Cc1cccc(NCS)c1 + ClCl (chlorine) → O=Cc1cccc(NC(S)Cl)c1 + Cl (hydrogen chloride) | chlorination of a saturated carbon | -120.5 |
| O=Cc1cccc(NCS)c1 + O[N+](=O)[O-] (nitric acid) → O=Cc1cccc(NCS)c1[N+](=O)[O-] + O (water) | nitration of the aromatic ring with nitric acid | -99.8 |
| CC(C)(C)c1ncccc1S(C)(=O)=O + ClCl (chlorine) → CC(C)(C)c1nc(Cl)ccc1S(C)(=O)=O + Cl (hydrogen chloride) | chlorination of the aromatic ring | -129.5 |
| CC(C)(C)c1ncccc1S(C)(=O)=O + O[N+](=O)[O-] (nitric acid) → CC(C)(C)c1ncc([N+](=O)[O-])cc1S(C)(=O)=O + O (water) | nitration of the aromatic ring with nitric acid | -111.8 |
| CC(C)(C)c1ncccc1S(C)(=O)=O + ClCl (chlorine) → CC(C)(CCl)c1ncccc1S(C)(=O)=O + Cl (hydrogen chloride) | chlorination of a saturated carbon | -126.8 |
| CC(C)(C)c1ncccc1S(C)(=O)=O + O[N+](=O)[O-] (nitric acid) → CC(C)(C)c1nccc([N+](=O)[O-])c1S(C)(=O)=O + O (water) | nitration of the aromatic ring with nitric acid | -80.9 |